Enthalpies of isomers (computed, gas phase, 298.15 K):

**C10H10ClN (±0.5 kcal/mol)**

isomer: ΔH relative to the lowest isomer listed (kcal/mol)
- CN(C)c1ccc(C#CCl)cc1: 61.1
- CCc1c[nH]c2cc(Cl)ccc12: 0.0

**C10H18FNO4S2 (±0.3 kcal/mol)**

- NS(=O)(=O)[C@H]1CCC[C@H]2[C@H](OCS[C@H]2CO)[C@@H]1F: 0.0
- NS(=O)(=O)[C@H]1CCC[C@H]2[C@@H](OCS[C@H]2CO)[C@H]1F: 0.3
- NS(=O)(=O)[C@H]1CCC[C@H]2[C@H](OCS[C@@H]2CO)[C@H]1F: 1.0
- NS(=O)(=O)[C@H]1CCC[C@H]2[C@H](OCS[C@H]2CO)[C@H]1F: 0.2

**C13H26N2O2S2 (±0.3 kcal/mol)**

- NC[C@H]([C@H]1CCOCS1)[C@@H]1C[C@H](CCO)CNCS1: 0.0
- NC[C@H]([C@@H]1CCOCS1)[C@@H]1C[C@H](CCO)CNCS1: 0.0
- NC[C@H]([C@@H]1CCOCS1)[C@@H]1C[C@@H](CCO)CNCS1: 1.0
- NC[C@H]([C@H]1CCOCS1)[C@@H]1C[C@@H](CCO)CNCS1: 1.9

**C8H13ClN2O (±0.2 kcal/mol)**

- C=C[C@H]1C[C@H](/C=N/O)NC[C@H]1Cl: 1.8
- C=C[C@H]1C[C@H](/C=N\O)NC[C@H]1Cl: 1.5
- C=C[C@H]1C[C@@H](/C=N/O)NC[C@H]1Cl: 0.0
- C=C[C@H]1C[C@H](/C=N/O)NC[C@@H]1Cl: 1.2

**C4H10F2NP (±0.4 kcal/mol)**

- CN(C)[P@H]CC(F)F: 0.0
- CN(C)C[P@H]C(F)F: 17.4

**C6H7F2N (±0.19 kcal/mol)**

- C#CC[C@H]1C[N@]1C(F)F: 0.0
- C#CC[C@H]1C[N@@]1C(F)F: 2.9

**C6H13FN2 (±0.19 kcal/mol)**

- NC[C@H]1CCC[C@H](F)N1: 0.0
- NC[C@H]1CCC[C@@H](F)N1: 0.4

**C11H18N3OP (±0.3 kcal/mol)**

- CO[C@]1(C)C[C@@]1(Cc1ncncn1)P(C)C: 0.0
- CO[C@]1(C)C[C@]1(Cc1ncncn1)P(C)C: 0.7